Bond lengths and angles, calculated (isolated molecules, atoms numbered as in the SMILES, hydrogens last):

C#CCCC(=O)O/N=C\[N+](=O)[O-]

{"bond": "C1#C2", "length_angstrom": 1.205}
{"bond": "C2-C3", "length_angstrom": 1.461}
{"bond": "C3-C4", "length_angstrom": 1.525}
{"bond": "C4-C5", "length_angstrom": 1.501}
{"bond": "C5=O6", "length_angstrom": 1.189}
{"bond": "C5-O7", "length_angstrom": 1.388}
{"bond": "O7-N8", "length_angstrom": 1.392}
{"bond": "N8=C9", "length_angstrom": 1.265}
{"bond": "C9-N10", "length_angstrom": 1.472}
{"bond": "N10=O11", "length_angstrom": 1.220}
{"bond": "N10-O12", "length_angstrom": 1.216}
{"bond": "C1-H13", "length_angstrom": 1.061}
{"bond": "C3-H14", "length_angstrom": 1.089}
{"bond": "C3-H15", "length_angstrom": 1.089}
{"bond": "C4-H16", "length_angstrom": 1.090}
{"bond": "C4-H17", "length_angstrom": 1.090}
{"bond": "C9-H18", "length_angstrom": 1.077}

{"angle": "C1-C2-C3", "value_degrees": 178.6}
{"angle": "C2-C3-C4", "value_degrees": 111.2}
{"angle": "C3-C4-C5", "value_degrees": 111.1}
{"angle": "C4-C5-O6", "value_degrees": 127.7}
{"angle": "C4-C5-O7", "value_degrees": 108.1}
{"angle": "O6-C5-O7", "value_degrees": 124.2}
{"angle": "C5-O7-N8", "value_degrees": 112.2}
{"angle": "O7-N8-C9", "value_degrees": 110.5}
{"angle": "N8-C9-N10", "value_degrees": 123.9}
{"angle": "C9-N10-O11", "value_degrees": 115.5}
{"angle": "C9-N10-O12", "value_degrees": 117.4}
{"angle": "O11-N10-O12", "value_degrees": 127.1}

C=C(C)/C=N/OC(=O)CC(F)(F)F

{"bond": "C1=C2", "length_angstrom": 1.340}
{"bond": "C2-C3", "length_angstrom": 1.497}
{"bond": "C2-C4", "length_angstrom": 1.457}
{"bond": "C4=N5", "length_angstrom": 1.279}
{"bond": "N5-O6", "length_angstrom": 1.413}
{"bond": "O6-C7", "length_angstrom": 1.368}
{"bond": "C7=O8", "length_angstrom": 1.192}
{"bond": "C7-C9", "length_angstrom": 1.509}
{"bond": "C9-C10", "length_angstrom": 1.508}
{"bond": "C10-F11", "length_angstrom": 1.331}
{"bond": "C10-F12", "length_angstrom": 1.343}
{"bond": "C10-F13", "length_angstrom": 1.331}
{"bond": "C1-H14", "length_angstrom": 1.080}
{"bond": "C1-H15", "length_angstrom": 1.081}
{"bond": "C3-H16", "length_angstrom": 1.089}
{"bond": "C3-H17", "length_angstrom": 1.089}
{"bond": "C3-H18", "length_angstrom": 1.087}
{"bond": "C4-H19", "length_angstrom": 1.086}
{"bond": "C9-H20", "length_angstrom": 1.087}
{"bond": "C9-H21", "length_angstrom": 1.087}

{"angle": "C1-C2-C3", "value_degrees": 123.5}
{"angle": "C1-C2-C4", "value_degrees": 118.0}
{"angle": "C3-C2-C4", "value_degrees": 118.5}
{"angle": "C2-C4-N5", "value_degrees": 119.7}
{"angle": "C4-N5-O6", "value_degrees": 108.9}
{"angle": "N5-O6-C7", "value_degrees": 113.9}
{"angle": "O6-C7-O8", "value_degrees": 118.0}
{"angle": "O6-C7-C9", "value_degrees": 116.3}
{"angle": "O8-C7-C9", "value_degrees": 125.7}
{"angle": "C7-C9-C10", "value_degrees": 112.6}
{"angle": "C9-C10-F11", "value_degrees": 112.5}
{"angle": "C9-C10-F12", "value_degrees": 109.0}
{"angle": "C9-C10-F13", "value_degrees": 112.5}
{"angle": "F11-C10-F12", "value_degrees": 107.1}

C=C(C)/C=N\OC(=O)CCCO

{"bond": "C1=C2", "length_angstrom": 1.343}
{"bond": "C2-C3", "length_angstrom": 1.501}
{"bond": "C2-C4", "length_angstrom": 1.467}
{"bond": "C4=N5", "length_angstrom": 1.281}
{"bond": "N5-O6", "length_angstrom": 1.413}
{"bond": "O6-C7", "length_angstrom": 1.366}
{"bond": "C7=O8", "length_angstrom": 1.203}
{"bond": "C7-C9", "length_angstrom": 1.501}
{"bond": "C9-C10", "length_angstrom": 1.535}
{"bond": "C10-C11", "length_angstrom": 1.523}
{"bond": "C11-O12", "length_angstrom": 1.416}
{"bond": "C1-H13", "length_angstrom": 1.081}
{"bond": "C1-H14", "length_angstrom": 1.080}
{"bond": "C3-H15", "length_angstrom": 1.087}
{"bond": "C3-H16", "length_angstrom": 1.087}
{"bond": "C3-H17", "length_angstrom": 1.088}
{"bond": "C4-H18", "length_angstrom": 1.084}
{"bond": "C9-H19", "length_angstrom": 1.087}
{"bond": "C9-H20", "length_angstrom": 1.085}
{"bond": "C10-H21", "length_angstrom": 1.091}
{"bond": "C10-H22", "length_angstrom": 1.090}
{"bond": "C11-H23", "length_angstrom": 1.094}
{"bond": "C11-H24", "length_angstrom": 1.089}
{"bond": "O12-H25", "length_angstrom": 0.963}

{"angle": "C1-C2-C3", "value_degrees": 121.4}
{"angle": "C1-C2-C4", "value_degrees": 115.3}
{"angle": "C3-C2-C4", "value_degrees": 123.3}
{"angle": "C2-C4-N5", "value_degrees": 133.2}
{"angle": "C4-N5-O6", "value_degrees": 111.8}
{"angle": "N5-O6-C7", "value_degrees": 113.7}
{"angle": "O6-C7-O8", "value_degrees": 116.3}
{"angle": "O6-C7-C9", "value_degrees": 119.8}
{"angle": "O8-C7-C9", "value_degrees": 123.9}
{"angle": "C7-C9-C10", "value_degrees": 110.9}
{"angle": "C9-C10-C11", "value_degrees": 112.8}
{"angle": "C10-C11-O12", "value_degrees": 112.7}

C=C(C)/C=N/OC(=O)CCN

{"bond": "C1=C2", "length_angstrom": 1.340}
{"bond": "C2-C3", "length_angstrom": 1.497}
{"bond": "C2-C4", "length_angstrom": 1.458}
{"bond": "C4=N5", "length_angstrom": 1.279}
{"bond": "N5-O6", "length_angstrom": 1.413}
{"bond": "O6-C7", "length_angstrom": 1.368}
{"bond": "C7=O8", "length_angstrom": 1.196}
{"bond": "C7-C9", "length_angstrom": 1.506}
{"bond": "C9-C10", "length_angstrom": 1.517}
{"bond": "C10-N11", "length_angstrom": 1.460}
{"bond": "C1-H12", "length_angstrom": 1.080}
{"bond": "C1-H13", "length_angstrom": 1.081}
{"bond": "C3-H14", "length_angstrom": 1.087}
{"bond": "C3-H15", "length_angstrom": 1.089}
{"bond": "C3-H16", "length_angstrom": 1.089}
{"bond": "C4-H17", "length_angstrom": 1.087}
{"bond": "C9-H18", "length_angstrom": 1.091}
{"bond": "C9-H19", "length_angstrom": 1.090}
{"bond": "C10-H20", "length_angstrom": 1.089}
{"bond": "C10-H21", "length_angstrom": 1.095}
{"bond": "N11-H22", "length_angstrom": 1.012}
{"bond": "N11-H23", "length_angstrom": 1.010}

{"angle": "C1-C2-C3", "value_degrees": 123.5}
{"angle": "C1-C2-C4", "value_degrees": 118.2}
{"angle": "C3-C2-C4", "value_degrees": 118.2}
{"angle": "C2-C4-N5", "value_degrees": 119.3}
{"angle": "C4-N5-O6", "value_degrees": 108.5}
{"angle": "N5-O6-C7", "value_degrees": 112.7}
{"angle": "O6-C7-O8", "value_degrees": 124.8}
{"angle": "O6-C7-C9", "value_degrees": 108.8}
{"angle": "O8-C7-C9", "value_degrees": 126.4}
{"angle": "C7-C9-C10", "value_degrees": 111.8}
{"angle": "C9-C10-N11", "value_degrees": 110.0}

C=C(C)/C=N\OC(=O)CCN

{"bond": "C1=C2", "length_angstrom": 1.342}
{"bond": "C2-C3", "length_angstrom": 1.501}
{"bond": "C2-C4", "length_angstrom": 1.469}
{"bond": "C4=N5", "length_angstrom": 1.281}
{"bond": "N5-O6", "length_angstrom": 1.413}
{"bond": "O6-C7", "length_angstrom": 1.368}
{"bond": "C7=O8", "length_angstrom": 1.195}
{"bond": "C7-C9", "length_angstrom": 1.506}
{"bond": "C9-C10", "length_angstrom": 1.517}
{"bond": "C10-N11", "length_angstrom": 1.460}
{"bond": "C1-H12", "length_angstrom": 1.081}
{"bond": "C1-H13", "length_angstrom": 1.080}
{"bond": "C3-H14", "length_angstrom": 1.088}
{"bond": "C3-H15", "length_angstrom": 1.088}
{"bond": "C3-H16", "length_angstrom": 1.088}
{"bond": "C4-H17", "length_angstrom": 1.085}
{"bond": "C9-H18", "length_angstrom": 1.092}
{"bond": "C9-H19", "length_angstrom": 1.090}
{"bond": "C10-H20", "length_angstrom": 1.089}
{"bond": "C10-H21", "length_angstrom": 1.095}
{"bond": "N11-H22", "length_angstrom": 1.010}
{"bond": "N11-H23", "length_angstrom": 1.012}

{"angle": "C1-C2-C3", "value_degrees": 121.1}
{"angle": "C1-C2-C4", "value_degrees": 115.6}
{"angle": "C3-C2-C4", "value_degrees": 123.3}
{"angle": "C2-C4-N5", "value_degrees": 133.5}
{"angle": "C4-N5-O6", "value_degrees": 111.5}
{"angle": "N5-O6-C7", "value_degrees": 112.3}
{"angle": "O6-C7-O8", "value_degrees": 125.0}
{"angle": "O6-C7-C9", "value_degrees": 108.7}
{"angle": "O8-C7-C9", "value_degrees": 126.3}
{"angle": "C7-C9-C10", "value_degrees": 111.8}
{"angle": "C9-C10-N11", "value_degrees": 110.0}

C=C(C)/C=N/OC(=O)Cc1ccc(C)cc1

{"bond": "C1=C2", "length_angstrom": 1.340}
{"bond": "C2-C3", "length_angstrom": 1.497}
{"bond": "C2-C4", "length_angstrom": 1.458}
{"bond": "C4=N5", "length_angstrom": 1.279}
{"bond": "N5-O6", "length_angstrom": 1.410}
{"bond": "O6-C7", "length_angstrom": 1.370}
{"bond": "C7=O8", "length_angstrom": 1.198}
{"bond": "C7-C9", "length_angstrom": 1.508}
{"bond": "C9-C10", "length_angstrom": 1.511}
{"bond": "C10:C11", "length_angstrom": 1.394}
{"bond": "C11:C12", "length_angstrom": 1.390}
{"bond": "C12:C13", "length_angstrom": 1.394}
{"bond": "C13-C14", "length_angstrom": 1.503}
{"bond": "C13:C15", "length_angstrom": 1.394}
{"bond": "C15:C16", "length_angstrom": 1.390}
{"bond": "C16:C10", "length_angstrom": 1.391}
{"bond": "C1-H17", "length_angstrom": 1.081}
{"bond": "C1-H18", "length_angstrom": 1.080}
{"bond": "C3-H19", "length_angstrom": 1.090}
{"bond": "C3-H20", "length_angstrom": 1.087}
{"bond": "C3-H21", "length_angstrom": 1.090}
{"bond": "C4-H22", "length_angstrom": 1.087}
{"bond": "C9-H23", "length_angstrom": 1.087}
{"bond": "C9-H24", "length_angstrom": 1.088}
{"bond": "C11-H25", "length_angstrom": 1.083}
{"bond": "C12-H26", "length_angstrom": 1.082}
{"bond": "C14-H27", "length_angstrom": 1.091}
{"bond": "C14-H28", "length_angstrom": 1.088}
{"bond": "C14-H29", "length_angstrom": 1.089}
{"bond": "C15-H30", "length_angstrom": 1.083}
{"bond": "C16-H31", "length_angstrom": 1.082}

{"angle": "C1-C2-C3", "value_degrees": 123.5}
{"angle": "C1-C2-C4", "value_degrees": 118.3}
{"angle": "C3-C2-C4", "value_degrees": 118.2}
{"angle": "C2-C4-N5", "value_degrees": 119.4}
{"angle": "C4-N5-O6", "value_degrees": 109.0}
{"angle": "N5-O6-C7", "value_degrees": 113.8}
{"angle": "O6-C7-O8", "value_degrees": 117.0}
{"angle": "O6-C7-C9", "value_degrees": 118.3}
{"angle": "O8-C7-C9", "value_degrees": 124.7}
{"angle": "C7-C9-C10", "value_degrees": 111.7}
{"angle": "C9-C10-C11", "value_degrees": 120.6}
{"angle": "C9-C10-C16", "value_degrees": 120.8}
{"angle": "C11-C10-C16", "value_degrees": 118.6}
{"angle": "C10-C11-C12", "value_degrees": 120.5}